Computed conformers (isolated molecules, atoms numbered as in the SMILES, hydrogens last, from a machine-learned potential, ±0.004 eV)

**O=C(OCCl)c1cccc(CO)c1**

conformer: shape, energy above the lowest (eV)
1: O1-C2-O3-C4 -3°; C2-O3-C4-Cl5 -85°; O1-C2-C6-C7 179°; C9-C10-C11-O12 -54°; C10-C11-O12-H21 -58°, 0.000
2: O1-C2-O3-C4 -3°; C2-O3-C4-Cl5 -85°; O1-C2-C6-C7 179°; C9-C10-C11-O12 -11°; C10-C11-O12-H21 177°, 0.024
3: O1-C2-O3-C4 0°; C2-O3-C4-Cl5 -180°; O1-C2-C6-C7 178°; C9-C10-C11-O12 -45°; C10-C11-O12-H21 -60°, 0.062
4: O1-C2-O3-C4 0°; C2-O3-C4-Cl5 179°; O1-C2-C6-C7 -180°; C9-C10-C11-O12 -3°; C10-C11-O12-H21 -180°, 0.086
5: O1-C2-O3-C4 0°; C2-O3-C4-Cl5 179°; O1-C2-C6-C7 -2°; C9-C10-C11-O12 -5°; C10-C11-O12-H21 178°, 0.088

**O=C(OCCl)c1cccc(O)c1**

1: O1-C2-O3-C4 -3°; C2-O3-C4-Cl5 -85°; O1-C2-C6-C7 179°; C9-C10-O11-H18 180°, 0.000
2: O1-C2-O3-C4 0°; C2-O3-C4-Cl5 179°; O1-C2-C6-C7 -180°; C9-C10-O11-H18 180°, 0.063
3: O1-C2-O3-C4 0°; C2-O3-C4-Cl5 -180°; O1-C2-C6-C7 0°; C9-C10-O11-H18 179°, 0.070
4: O1-C2-O3-C4 0°; C2-O3-C4-Cl5 -179°; O1-C2-C6-C7 178°; C9-C10-O11-H18 0°, 0.088
5: O1-C2-O3-C4 0°; C2-O3-C4-Cl5 -179°; O1-C2-C6-C7 -1°; C9-C10-O11-H18 -1°, 0.088

**O=C(OCF)c1cccc(-c2ccccc2)c1**

1: O1-C2-O3-C4 -4°; C2-O3-C4-F5 -85°; O1-C2-C6-C7 -3°; C9-C10-C11-C12 -38°, 0.000
2: O1-C2-O3-C4 2°; C2-O3-C4-F5 86°; O1-C2-C6-C7 -177°; C9-C10-C11-C12 142°, 0.001
3: O1-C2-O3-C4 3°; C2-O3-C4-F5 84°; O1-C2-C6-C7 -179°; C9-C10-C11-C12 37°, 0.002
4: O1-C2-O3-C4 0°; C2-O3-C4-F5 -179°; O1-C2-C6-C7 180°; C9-C10-C11-C12 -141°, 0.057
5: O1-C2-O3-C4 0°; C2-O3-C4-F5 -178°; O1-C2-C6-C7 0°; C9-C10-C11-C12 -141°, 0.058

**O=C(OCF)c1cccc(C(F)(F)F)c1**

1: O1-C2-O3-C4 -3°; C2-O3-C4-F5 -84°; O1-C2-C6-C7 -2°; C9-C10-C11-F12 -27°, 0.000
2: O1-C2-O3-C4 -3°; C2-O3-C4-F5 -84°; O1-C2-C6-C7 178°; C9-C10-C11-F12 24°, 0.008
3: O1-C2-O3-C4 0°; C2-O3-C4-F5 -180°; O1-C2-C6-C7 0°; C9-C10-C11-F12 -144°, 0.060
4: O1-C2-O3-C4 0°; C2-O3-C4-F5 180°; O1-C2-C6-C7 -179°; C9-C10-C11-F12 -23°, 0.062
5: O1-C2-O3-C4 5°; C2-O3-C4-F5 142°; O1-C2-C6-C7 -177°; C9-C10-C11-F12 -140°, 0.076